Computed bonds broken and formed (gas phase, 298.15 K, bond dissociation enthalpies in kcal/mol, ±0.5 kcal/mol):

CN(C)CC(N)=O + bromine (BrBr) → NBr + CN(C)CC(=O)Br; broken N-C in CN(C)CC(N)=O 99.7, Br-Br in bromine (BrBr) 46.0; formed N-Br in NBr 52.1, C-Br in CN(C)CC(=O)Br 69.0; ΔH 145.7 - 121.1 = 24.6 kcal/mol